Electron affinities of radicals, computed (gas phase, 298.15 K, from a machine-learned potential, ±2 kJ/mol)

radical,anion,electron affinity (kJ/mol)
Cc1cnoc1CC[O],Cc1cnoc1CC[O-],229.5
Cc1conc1C[O],Cc1conc1C[O-],226.9
Cc1csc(C#N)c1N=Cc1csc([O])n1,Cc1csc(C#N)c1N=Cc1csc([O-])n1,314.3
Cc1csc(C(=O)[CH]n2nnc3c(F)cccc32)c1,Cc1csc(C(=O)[CH-]n2nnc3c(F)cccc32)c1,269.1
Cc1csc(C([O])=O)c1N,Cc1csc(C(=O)[O-])c1N,363.1
Cc1csc(C(=O)O)c1[NH],Cc1csc(C(=O)O)c1[NH-],215.6
Cc1csc(F)c1[NH],Cc1csc(F)c1[NH-],142.6